## Tautomers (computed, gas phase, 298.15 K, from a machine-learned potential, ±0.4 kcal/mol)

tautomer A: tautomer B, ΔH (A to B) (kcal/mol), ΔG (A to B) (kcal/mol)
C=CC=CC(=O)Cc1ccc(C#N)cc1: C=CC=CC(O)=Cc1ccc(C#N)cc1, 4.8, 5.1
C=CCC(=O)C=CCC: C=CC=C(O)CC=CC, 5.7, 6.1
C=CCC(=O)C=CCC: CC=CC(=O)C=CCC, -4.3, -4.3
C=CCC(=O)C=CCC: C=CC=C(O)C=CCC, 3.6, 3.9
C=CCC(=O)C=CCC: CC=CCC(=O)C=CC, -2.8, -2.9
C=CCC(=O)C=CCN: C=CC=C(O)C=CCN, 3.7, 4.0
C=CCC(=O)C=CCN: CC=CC(=O)C=CCN, -4.0, -4.0